# Calculated bond dissociation enthalpies (isolated molecules, 298.15 K, ±0.5 kcal/mol)

## COc1cnccc1O

| bond | radicals formed | bond dissociation enthalpy (kcal/mol) |
| --- | --- | --- |
| C-O | [CH3] + [O]c1cnccc1O | 59.5 |
| C-O | C[O] + Oc1[c]cncc1 | 102.9 |
| C-O | COc1[c]ccnc1 + [OH] | 113.4 |
| C-H | [CH2]Oc1cnccc1O + [H] | 98.5 |
| C-H | COc1[c]nccc1O + [H] | 105.9 |
| C-H | COc1cn[c]cc1O + [H] | 107.9 |
| C-H | COc1cnc[c]c1O + [H] | 115.0 |
| O-H | COc1cnccc1[O] + [H] | 91.0 |

## CSc1ccncc1F

| bond | radicals formed | bond dissociation enthalpy (kcal/mol) |
| --- | --- | --- |
| C-S | [CH3] + Fc1cnccc1[S] | 70.2 |
| C-S | C[S] + Fc1[c]ccnc1 | 86.9 |
| C-F | CSc1[c]cncc1 + [F] | 122.6 |
| C-H | [CH2]Sc1ccncc1F + [H] | 95.6 |
| C-H | CSc1[c]cncc1F + [H] | 113.8 |
| C-H | CSc1c[c]ncc1F + [H] | 108.5 |
| C-H | CSc1ccn[c]c1F + [H] | 107.9 |

## CSc1cnccc1C

| bond | radicals formed | bond dissociation enthalpy (kcal/mol) |
| --- | --- | --- |
| C-S | [CH3] + Cc1ccncc1[S] | 65.9 |
| C-S | C[S] + Cc1[c]cncc1 | 85.6 |
| C-C | CSc1[c]ccnc1 + [CH3] | 102.4 |
| C-H | [CH2]Sc1cnccc1C + [H] | 93.1 |
| C-H | CSc1[c]nccc1C + [H] | 104.3 |
| C-H | CSc1cn[c]cc1C + [H] | 107.1 |
| C-H | CSc1cnc[c]c1C + [H] | 112.7 |
| C-H | [CH2]c1ccncc1SC + [H] | 90.1 |

## CSc1cnccc1F

| bond | radicals formed | bond dissociation enthalpy (kcal/mol) |
| --- | --- | --- |
| C-S | [CH3] + Fc1ccncc1[S] | 68.0 |
| C-S | C[S] + Fc1[c]cncc1 | 87.7 |
| C-F | CSc1[c]ccnc1 + [F] | 124.7 |
| C-H | [CH2]Sc1cnccc1F + [H] | 95.5 |
| C-H | CSc1[c]nccc1F + [H] | 108.6 |
| C-H | CSc1cn[c]cc1F + [H] | 108.0 |
| C-H | CSc1cnc[c]c1F + [H] | 115.2 |

## Cc1ccncc1C=O

| bond | radicals formed | bond dissociation enthalpy (kcal/mol) |
| --- | --- | --- |
| C-C | [CH3] + O=Cc1[c]ccnc1 | 104.4 |
| C-C | Cc1[c]cncc1 + [CH]=O | 98.3 |
| C-H | [CH2]c1ccncc1C=O + [H] | 90.6 |
| C-H | Cc1[c]cncc1C=O + [H] | 113.5 |
| C-H | Cc1c[c]ncc1C=O + [H] | 107.6 |
| C-H | Cc1ccn[c]c1C=O + [H] | 107.2 |
| C-H | Cc1ccncc1[C]=O + [H] | 90.4 |

## Cc1ccncc1F

| bond | radicals formed | bond dissociation enthalpy (kcal/mol) |
| --- | --- | --- |
| C-C | [CH3] + Fc1[c]ccnc1 | 106.5 |
| C-F | Cc1[c]cncc1 + [F] | 125.9 |
| C-H | [CH2]c1ccncc1F + [H] | 91.1 |
| C-H | Cc1[c]cncc1F + [H] | 113.0 |
| C-H | Cc1c[c]ncc1F + [H] | 108.3 |
| C-H | Cc1ccn[c]c1F + [H] | 108.2 |